# Enthalpies of homolysis (calculated, isolated molecules, 298.15 K, some bonds left out, ±0.02 eV)

## CC(=O)CCC(N)OC(F)(F)F

bond,radicals formed,enthalpy of homolysis (eV)
C-C,C[C]=O + [CH2]CC(N)OC(F)(F)F,3.693
C-C,[CH3] + NC(CC[C]=O)OC(F)(F)F,3.725
C-C,[CH2]C(C)=O + [CH2]C(N)OC(F)(F)F,3.781
C-C,[CH2]CC(C)=O + N[CH]OC(F)(F)F,4.013
C-H,CC(=O)[CH]CC(N)OC(F)(F)F + [H],4.039
C-N,CC(=O)CC[CH]OC(F)(F)F + [NH2],4.057
C-H,CC(=O)CC[C](N)OC(F)(F)F + [H],4.181
C-H,[CH2]C(=O)CCC(N)OC(F)(F)F + [H],4.194
C-O,CC(=O)CC[CH]N + [O]C(F)(F)F,4.324
C-H,CC(=O)C[CH]C(N)OC(F)(F)F + [H],4.399
N-H,CC(=O)CCC([NH])OC(F)(F)F + [H],4.540
C-O,CC(=O)CCC(N)[O] + F[C](F)F,4.627
C-F,CC(=O)CCC(N)O[C](F)F + [F],5.571

## CC(=O)NC(C)N

bond,radicals formed,enthalpy of homolysis (eV)
C-N,C[CH]NC(C)=O + [NH2],3.605
C-C,CC(=O)N[CH]N + [CH3],3.661
C-C,[CH3] + CC(N)N[C]=O,3.768
C-H,C[C](N)NC(C)=O + [H],3.970
C-N,CC([NH])=O + C[CH]N,3.991
C-N,C[C]=O + CC([NH])N,4.173
C-H,[CH2]C(=O)NC(C)N + [H],4.267
N-H,CC(=O)NC(C)[NH] + [H],4.363
N-H,CC(=O)[N]C(C)N + [H],4.667

## CC(=O)NCC(N)CC(=O)O

bond,radicals formed,enthalpy of homolysis (eV)
C-C,[CH2]NC(C)=O + N[CH]CC(=O)O,3.478
C-C,CC(=O)NC[CH]N + [CH2]C(=O)O,3.544
C-N,CC(=O)NC[CH]CC(=O)O + [NH2],3.853
C-C,[CH3] + NC(CN[C]=O)CC(=O)O,3.917
C-H,CC(=O)NC[C](N)CC(=O)O + [H],4.025
C-H,CC(=O)N[CH]C(N)CC(=O)O + [H],4.164
C-C,[CH2]C(N)CNC(C)=O + O=[C]O,4.176
C-H,CC(=O)NCC(N)[CH]C(=O)O + [H],4.192
C-N,C[C]=O + [NH]CC(N)CC(=O)O,4.274
C-H,[CH2]C(=O)NCC(N)CC(=O)O + [H],4.278
C-N,CC([NH])=O + [CH2]C(N)CC(=O)O,4.327
N-H,CC(=O)NCC([NH])CC(=O)O + [H],4.486
N-H,CC(=O)[N]CC(N)CC(=O)O + [H],4.763
C-O,CC(=O)NCC(N)C[C]=O + [OH],4.847
O-H,CC(=O)NCC(N)CC([O])=O + [H],4.864